Computed reaction enthalpies from bond strengths (isolated molecules, 298.15 K, bond dissociation enthalpies in kcal/mol, from a machine-learned potential, ±0.5 kcal/mol):

CC(=O)C(N)C(=O)NCO + hydrogen peroxide (OO) → OCNO + CC(=O)C(N)C(=O)O
Broken: N-C in CC(=O)C(N)C(=O)NCO 102.9, O-O in hydrogen peroxide (OO) 50.1
Formed: N-O in OCNO 64.9, C-O in CC(=O)C(N)C(=O)O 112.3
ΔH = 153.0 - 177.2 = -24.2 kcal/mol